Computed vibrations of C[C@@](/C(Cl)=N\O)(c1cn([C@](N)(C=O)C(F)F)nn1)c1nnno1, C9H9ClF2N8O3 (gas phase, harmonic)

Harmonic vibrations (cm^-1): 17, 24, 44, 54, 69, 73, 87, 93, 106, 117, 166, 198, 215, 224, 247, 267, 270, 274, 289, 296, 302, 327, 331, 355, 368, 392, 420, 431, 461, 478, 502, 523, 572, 639, 680, 683, 689, 714, 729, 753, 784, 812, 835, 868, 880, 917, 976, 978, 982, 1020, 1035, 1047, 1061, 1067, 1070, 1113, 1139, 1144, 1158, 1184, 1201, 1237, 1275, 1312, 1327, 1360, 1378, 1385, 1385, 1405, 1420, 1422, 1430, 1478, 1499, 1504, 1561, 1569, 1650, 1663, 1796, 3009, 3071, 3142, 3158, 3171, 3311, 3523, 3623, 3834
Zero-point energy: 560 kJ/mol
Entropy at 298.15 K (vibrations below 60 cm^-1 counted as 60): 640.4 J/(mol K)
Rotational constants (GHz): 0.428, 0.152, 0.129